Computed bond lengths and angles of C#C[C@@H](C)C[Si](C)(C)[C@]12CC[C@@H]1CN(C(=O)OC)CS2 (isolated molecules, atoms numbered as in the SMILES, hydrogens last)

bond: length (Å)
C1#C2: 1.207
C2-C3: 1.466
C3-C4: 1.531
C3-C5: 1.539
C5-Si6: 1.882
Si6-C7: 1.869
Si6-C8: 1.874
Si6-C9: 1.911
C9-C10: 1.561
C10-C11: 1.554
C11-C12: 1.537
C12-C13: 1.506
C13-N14: 1.473
N14-C15: 1.360
C15=O16: 1.212
C15-O17: 1.349
O17-C18: 1.430
N14-C19: 1.446
C19-S20: 1.845
C12-C9: 1.537
S20-C9: 1.827
C1-H21: 1.062
C3-H22: 1.093
C4-H23: 1.090
C4-H24: 1.090
C4-H25: 1.089
C5-H26: 1.092
C5-H27: 1.095
C7-H28: 1.091
C7-H29: 1.091
C7-H30: 1.091
C8-H31: 1.091
C8-H32: 1.091
C8-H33: 1.091
C10-H34: 1.090
C10-H35: 1.089
C11-H36: 1.086
C11-H37: 1.087
C12-H38: 1.094
C13-H39: 1.089
C13-H40: 1.093
C18-H41: 1.086
C18-H42: 1.084
C18-H43: 1.087
C19-H44: 1.085
C19-H45: 1.088

angle: value (degrees)
C1-C2-C3: 178.5
C2-C3-C4: 110.0
C2-C3-C5: 112.6
C4-C3-C5: 110.6
C3-C5-Si6: 116.3
C5-Si6-C7: 109.5
C5-Si6-C8: 109.9
C5-Si6-C9: 112.1
C7-Si6-C8: 108.7
C7-Si6-C9: 104.5
C8-Si6-C9: 112.0
Si6-C9-C10: 109.6
Si6-C9-C12: 122.5
Si6-C9-S20: 106.6